## Acidities (computed, isolated molecules, 298.15 K, ±2 kJ/mol)

### CN(C)C1CC(C(F)(F)F)CCC1=O

| ion formed | atom | deprotonation enthalpy (kJ/mol) |
| --- | --- | --- |
| CN(C)[C-]1CC(C(F)(F)F)CCC1=O | C | 1484 |
| CN(C)C1CC(C(F)(F)F)C[CH-]C1=O | C | 1490 |

### CN(C)C1CC(CN)CCC1=O

| ion formed | atom | deprotonation enthalpy (kJ/mol) |
| --- | --- | --- |
| CN(C)[C-]1CC(CN)CCC1=O | C | 1513 |
| CN(C)C1CC(CN)C[CH-]C1=O | C | 1518 |
| CN(C)C1CC(C[NH-])CCC1=O | N | 1624 |